Molecules relaxed and distorted: calculated positions (Å); atoms in the order of the SMILES, hydrogens last

# C[S@@](=O)[C@H]1N[C@@H]1C(=O)O

0.265 eV higher:
Positions:
C1 0.885 1.746 -1.342
S2 -0.673 1.730 -0.571
O3 -1.663 1.105 -1.517
C4 -0.291 0.456 0.659
N5 -1.429 -0.487 0.917
C6 -0.253 -0.907 0.142
C7 0.662 -1.927 0.842
O8 1.579 -2.412 0.302
O9 0.299 -2.204 2.071
H10 1.671 2.008 -0.614
H11 1.095 0.734 -1.755
H12 0.854 2.501 -2.132
H13 0.271 0.775 1.484
H14 -2.161 -0.244 0.299
H15 -0.415 -1.091 -0.946
H16 -0.530 -1.773 2.236

Relaxed:
Positions:
C1 0.920 1.745 -1.348
S2 -0.688 1.740 -0.554
O3 -1.648 1.091 -1.481
C4 -0.302 0.445 0.644
N5 -1.396 -0.469 0.920
C6 -0.255 -0.940 0.122
C7 0.637 -1.932 0.805
O8 1.602 -2.407 0.275
O9 0.282 -2.211 2.064
H10 1.673 2.025 -0.611
H11 1.119 0.756 -1.753
H12 0.881 2.486 -2.140
H13 0.300 0.759 1.488
H14 -2.168 -0.265 0.287
H15 -0.393 -1.069 -0.942
H16 -0.563 -1.754 2.225

# CC(C)(C)NC(=S)Nc1ccc(F)cc1

0.570 eV higher:
Positions:
C1 -2.442 -1.539 -1.373
C2 -1.151 -0.713 -1.645
C3 -1.430 0.294 -2.815
C4 -0.012 -1.628 -2.034
N5 -0.698 0.059 -0.512
C6 -1.378 0.955 0.244
S7 -2.871 1.576 -0.022
N8 -0.704 1.404 1.338
C9 0.636 1.054 1.763
C10 1.601 2.081 1.905
C11 2.911 1.673 2.291
C12 3.138 0.375 2.604
F13 4.393 0.028 3.006
C14 2.196 -0.625 2.489
C15 0.974 -0.289 2.052
H16 -2.233 -2.236 -0.557
H17 -2.678 -2.140 -2.245
H18 -3.307 -0.861 -1.083
H19 -0.542 0.875 -3.057
H20 -1.676 -0.287 -3.705
H21 -2.260 0.922 -2.586
H22 0.862 -1.075 -2.224
H23 -0.305 -2.228 -2.952
H24 0.128 -2.355 -1.262
H25 0.221 -0.201 -0.195
H26 -1.071 2.204 1.803
H27 1.377 3.048 1.629
H28 3.688 2.415 2.429
H29 2.475 -1.693 2.710
H30 0.157 -1.040 1.989

Relaxed:
Positions:
C1 -2.427 -1.533 -1.372
C2 -1.188 -0.701 -1.682
C3 -1.441 0.265 -2.834
C4 -0.034 -1.630 -2.045
N5 -0.728 0.018 -0.478
C6 -1.368 0.940 0.260
S7 -2.889 1.565 -0.023
N8 -0.669 1.403 1.347
C9 0.635 1.037 1.754
C10 1.617 2.019 1.884
C11 2.892 1.686 2.326
C12 3.171 0.361 2.605
F13 4.406 0.031 3.013
C14 2.219 -0.635 2.483
C15 0.939 -0.288 2.071
H16 -2.225 -2.224 -0.554
H17 -2.699 -2.113 -2.254
H18 -3.264 -0.897 -1.095
H19 -0.540 0.841 -3.050
H20 -1.711 -0.302 -3.726
H21 -2.248 0.952 -2.594
H22 0.872 -1.060 -2.259
H23 -0.291 -2.205 -2.932
H24 0.172 -2.330 -1.234
H25 0.221 -0.185 -0.203
H26 -1.105 2.200 1.778
H27 1.378 3.042 1.635
H28 3.663 2.433 2.435
H29 2.475 -1.654 2.733
H30 0.165 -1.040 2.010

# NC[C@@H](CC1CCC1)C(=O)O

1.206 eV higher:
Positions:
N1 3.406 -0.708 -0.133
C2 2.160 -0.569 -0.911
C3 0.957 -0.628 -0.045
C4 -0.379 -0.200 -0.880
C5 -1.421 0.156 0.091
C6 -2.713 0.842 -0.559
C7 -2.789 1.760 0.692
C8 -1.311 1.447 1.000
C9 0.780 -1.932 0.477
O10 -0.258 -2.567 0.543
O11 1.844 -2.564 1.120
H12 4.221 -0.912 -0.722
H13 3.596 0.137 0.377
H14 2.145 -1.427 -1.566
H15 2.135 0.390 -1.523
H16 1.144 0.087 0.785
H17 -0.018 0.649 -1.452
H18 -0.699 -1.041 -1.518
H19 -1.717 -0.587 0.738
H20 -3.611 0.188 -0.738
H21 -2.423 1.409 -1.472
H22 -3.008 2.864 0.548
H23 -3.378 1.328 1.549
H24 -0.567 2.181 0.394
H25 -1.000 1.445 2.036
H26 2.598 -2.006 0.886

Relaxed:
Positions:
N1 3.412 -0.706 -0.113
C2 2.198 -0.564 -0.931
C3 0.946 -0.627 -0.050
C4 -0.306 -0.192 -0.804
C5 -1.439 0.218 0.112
C6 -2.693 0.862 -0.517
C7 -2.761 1.810 0.700
C8 -1.270 1.501 0.962
C9 0.773 -2.017 0.564
O10 -0.266 -2.622 0.552
O11 1.868 -2.532 1.137
H12 4.213 -0.930 -0.685
H13 3.617 0.162 0.364
H14 2.181 -1.380 -1.654
H15 2.181 0.373 -1.494
H16 1.108 0.064 0.787
H17 -0.052 0.662 -1.439
H18 -0.632 -1.003 -1.459
H19 -1.728 -0.619 0.747
H20 -3.549 0.222 -0.722
H21 -2.431 1.410 -1.424
H22 -3.042 2.845 0.526
H23 -3.390 1.397 1.487
H24 -0.626 2.220 0.449
H25 -0.942 1.400 1.994
H26 2.634 -1.954 0.914